## Conformers, calculated (gas phase, atoms numbered as in the SMILES, hydrogens last, machine-learned potential, ±0.1 kcal/mol)

### CC#Cc1cccnc1CCl

{"conformer": "1", "shape": "N8-C9-C10-Cl11 100°", "delta_e_kcal_per_mol": 0.00}
{"conformer": "2", "shape": "N8-C9-C10-Cl11 -1°", "delta_e_kcal_per_mol": 2.66}

### CC#Cc1cccnc1OC(F)(F)F

{"conformer": "1", "shape": "N8-C9-O10-C11 0°; C9-O10-C11-F12 180°", "delta_e_kcal_per_mol": 0.00}
{"conformer": "2", "shape": "N8-C9-O10-C11 0°; C9-O10-C11-F12 -180°", "delta_e_kcal_per_mol": 0.01}

### CC#Cc1ncccc1C(=O)OC

{"conformer": "1", "shape": "C8-C9-C10-O11 -22°; C9-C10-O12-C13 -180°", "delta_e_kcal_per_mol": 0.00}
{"conformer": "2", "shape": "C8-C9-C10-O11 160°; C9-C10-O12-C13 178°", "delta_e_kcal_per_mol": 0.03}
{"conformer": "3", "shape": "C8-C9-C10-O11 68°; C9-C10-O12-C13 4°", "delta_e_kcal_per_mol": 6.62}

### CC#Cc1ncccc1CC

{"conformer": "1", "shape": "C8-C9-C10-C11 95°", "delta_e_kcal_per_mol": 0.00}
{"conformer": "2", "shape": "C8-C9-C10-C11 0°", "delta_e_kcal_per_mol": 0.68}

### CC#Cc1ncccc1OC(C)=O

{"conformer": "1", "shape": "C8-C9-O10-C11 -106°; C9-O10-C11-C12 -172°", "delta_e_kcal_per_mol": 0.00}
{"conformer": "2", "shape": "C8-C9-O10-C11 111°; C9-O10-C11-C12 -13°", "delta_e_kcal_per_mol": 3.30}

### CC(=O)Cc1ccccn1

{"conformer": "1", "shape": "C1-C2-C4-C5 -81°; C2-C4-C5-C6 -86°", "delta_e_kcal_per_mol": 0.00}
{"conformer": "2", "shape": "C1-C2-C4-C5 86°; C2-C4-C5-C6 91°", "delta_e_kcal_per_mol": 0.03}
{"conformer": "3", "shape": "C1-C2-C4-C5 38°; C2-C4-C5-C6 -124°", "delta_e_kcal_per_mol": 1.14}